Computed bonds broken and formed (isolated molecules, 298.15 K, bond dissociation enthalpies in kJ/mol, ±3 kJ/mol)

CCc1cccc(NCS(C)(=O)=O)c1 + CCl → C + CCc1cccc(NCS(=O)(=O)CCl)c1
Broken: H-C in CCc1cccc(NCS(C)(=O)=O)c1 436, C-Cl in CCl 350
Formed: H-C in C 438, C-Cl in CCc1cccc(NCS(=O)(=O)CCl)c1 346
ΔH = 786 - 784 = 2 kJ/mol

O=C(NC[N+](=O)[O-])c1cccc(O)c1 + C → CCNC(=O)c1cccc(O)c1 + O=[NH+][O-]
Broken: C-N in O=C(NC[N+](=O)[O-])c1cccc(O)c1 230, C-H in C 438
Formed: C-C in CCNC(=O)c1cccc(O)c1 348, N-H in O=[NH+][O-] 294
ΔH = 668 - 642 = 26 kJ/mol

CC(=O)Oc1ccnc(C(C)(C)C)c1 + Cl → CC(C)(C)c1cc(Cl)ccn1 + CC(=O)O
Broken: C-O in CC(=O)Oc1ccnc(C(C)(C)C)c1 417, Cl-H in Cl 431
Formed: C-Cl in CC(C)(C)c1cc(Cl)ccn1 402, O-H in CC(=O)O 457
ΔH = 848 - 859 = -11 kJ/mol